Conformers, calculated (gas phase, atoms numbered as in the SMILES, hydrogens last, machine-learned potential, ±0.004 eV)

**CC#C[C@H]1C[C@H](N)CC[C@@H]1C(C)=O**

{"conformer": "1", "shape": "C5-C6-N7-H21 179°; C9-C10-C11-C12 -84°; C3 on C4 equatorial; N7 on C6 axial; C11 on C10 equatorial", "energy_above_the_lowest_ev": 0.000}
{"conformer": "2", "shape": "C5-C6-N7-H21 179°; C9-C10-C11-C12 124°; C3 on C4 equatorial; N7 on C6 axial; C11 on C10 equatorial", "energy_above_the_lowest_ev": 0.008}
{"conformer": "3", "shape": "C5-C6-N7-H21 58°; C9-C10-C11-C12 49°; C3 on C4 axial; N7 on C6 equatorial; C11 on C10 axial", "energy_above_the_lowest_ev": 0.008}
{"conformer": "4", "shape": "C5-C6-N7-H21 57°; C9-C10-C11-C12 -84°; C3 on C4 equatorial; N7 on C6 axial; C11 on C10 equatorial", "energy_above_the_lowest_ev": 0.073}
{"conformer": "5", "shape": "C5-C6-N7-H21 55°; C9-C10-C11-C12 157°; C3 on C4 axial; N7 on C6 equatorial; C11 on C10 axial", "energy_above_the_lowest_ev": 0.077}

**CC#C[C@H]1C[C@@H](N)CC[C@H]1C(C)=O**

{"conformer": "1", "shape": "C5-C6-N7-H21 -56°; C9-C10-C11-C12 -124°; C3 on C4 equatorial; N7 on C6 equatorial; C11 on C10 axial", "energy_above_the_lowest_ev": 0.000}
{"conformer": "2", "shape": "C5-C6-N7-H21 -180°; C9-C10-C11-C12 -128°; C3 on C4 equatorial; N7 on C6 equatorial; C11 on C10 axial", "energy_above_the_lowest_ev": 0.029}
{"conformer": "3", "shape": "C5-C6-N7-H21 177°; C9-C10-C11-C12 179°; C3 on C4 equatorial; N7 on C6 equatorial; C11 on C10 axial", "energy_above_the_lowest_ev": 0.057}
{"conformer": "4", "shape": "C5-C6-N7-H21 -178°; C9-C10-C11-C12 104°; C3 on C4 equatorial; N7 on C6 equatorial; C11 on C10 axial", "energy_above_the_lowest_ev": 0.099}
{"conformer": "5", "shape": "C5-C6-N7-H21 67°; C9-C10-C11-C12 175°", "energy_above_the_lowest_ev": 0.220}